Deprotonation enthalpies, computed (isolated molecules, 298.15 K, machine-learned potential, ±0.5 kcal/mol)

C#CCC1CNC1C:

{"ion_formed": "[C-]#CCC1CNC1C", "atom": "C", "deprotonation_enthalpy_kcal_per_mol": 375.3}
{"ion_formed": "C#CCC1C[N-]C1C", "atom": "N", "deprotonation_enthalpy_kcal_per_mol": 388.9}

C#CCCOC1CCC1:

{"ion_formed": "[C-]#CCCOC1CCC1", "atom": "C", "deprotonation_enthalpy_kcal_per_mol": 377.6}

C#CCCOc1ccnnc1:

{"ion_formed": "[C-]#CCCOc1ccnnc1", "atom": "C", "deprotonation_enthalpy_kcal_per_mol": 368.7}

C#CCNS(=O)(=O)c1nc(NC(C)=O)cc(C)c1C=NO:

{"ion_formed": "C#CCNS(=O)(=O)c1nc([N-]C(C)=O)cc(C)c1C=NO", "atom": "N", "deprotonation_enthalpy_kcal_per_mol": 333.3}
{"ion_formed": "C#CC[N-]S(=O)(=O)c1nc(NC(C)=O)cc(C)c1C=NO", "atom": "N", "deprotonation_enthalpy_kcal_per_mol": 334.1}
{"ion_formed": "C#CCNS(=O)(=O)c1nc(NC(C)=O)cc(C)c1C=N[O-]", "atom": "O", "deprotonation_enthalpy_kcal_per_mol": 337.4}
{"ion_formed": "[C-]#CCNS(=O)(=O)c1nc(NC(C)=O)cc(C)c1C=NO", "atom": "C", "deprotonation_enthalpy_kcal_per_mol": 348.4}
{"ion_formed": "C#CCNS(=O)(=O)c1nc(NC([CH2-])=O)cc(C)c1C=NO", "atom": "C", "deprotonation_enthalpy_kcal_per_mol": 351.9}